Distorted molecules: calculated positions (Å) and forces (meV/Å, ±9); atoms in the order of the SMILES, hydrogens last

O=C[C@H](Cl)Cc1ccc(F)cc1

Energy above the relaxed shape: 290 meV

atom x y z Fx Fy Fz
O1 -2.714 1.039 -0.290 -4 34 -14
C2 -2.774 -0.122 0.021 20 -25 26
C3 -1.819 -0.775 1.003 -21 -20 -22
Cl4 -2.863 -1.229 2.394 8 5 -4
C5 -0.667 0.113 1.439 -23 54 -12
C6 0.393 0.192 0.369 214 40 -221
C7 1.373 -0.799 0.293 -14 -8 17
C8 2.357 -0.767 -0.688 -149 218 -38
C9 2.346 0.279 -1.592 -776 1596 -660
F10 3.296 0.326 -2.540 208 -209 -28
C11 1.395 1.342 -1.609 -185 -5221 4762
C12 0.415 1.228 -0.564 726 770 -1388
H13 -3.560 -0.785 -0.371 -12 -14 -7
H14 -1.460 -1.717 0.587 -4 12 9
H15 -0.241 -0.308 2.348 11 -1 2
H16 -1.056 1.102 1.675 3 -13 -4
H17 1.378 -1.603 1.018 -4 -7 4
H18 3.124 -1.524 -0.751 2 33 -31
H19 1.423 2.079 -2.276 92 2782 -2512
H20 -0.345 1.994 -0.522 -93 -26 119

CC(C)C/C(O)=C\[Si](C)(C)C

Energy above the relaxed shape: 3442 meV

atom x y z Fx Fy Fz
C1 -0.761 2.110 -2.771 -13 -47 -28
C2 -0.388 0.674 -2.428 66 83 75
C3 -1.629 -0.145 -2.100 28 -19 -25
C4 0.615 0.666 -1.266 23 -58 -121
C5 1.102 -0.700 -0.904 -204 -162 1066
O6 1.656 -1.305 -2.000 316 -224 -854
C7 1.034 -1.283 0.303 -971 1287 1681
Si8 0.155 -0.362 2.355 4052 -4643 -7745
C9 0.571 -1.901 3.181 -377 -211 1894
C10 -1.459 -0.143 1.756 -2659 983 592
C11 1.307 0.950 2.407 707 2163 1403
H12 -1.238 2.596 -1.917 -16 12 18
H13 -1.461 2.142 -3.605 -29 31 -34
H14 0.118 2.695 -3.042 5 -1 1
H15 0.107 0.225 -3.291 -11 -11 14
H16 -2.305 -0.175 -2.954 -45 15 -17
H17 -2.169 0.296 -1.260 -14 23 6
H18 -1.373 -1.169 -1.831 40 7 11
H19 0.161 1.133 -0.391 -7 -38 24
H20 1.481 1.272 -1.546 -12 75 -56
H21 1.969 -2.174 -1.736 -53 95 68
H22 1.457 -2.287 0.368 56 -135 41
H23 1.622 -2.170 3.299 -100 469 -201
H24 0.202 -1.563 4.150 97 -941 1164
H25 0.023 -2.806 2.913 -173 421 -215
H26 -2.039 -0.984 1.376 515 -130 220
H27 -1.636 0.707 1.098 274 14 174
H28 -1.849 0.117 2.743 -1492 382 148
H29 1.226 1.753 1.673 -330 -300 30
H30 0.930 1.330 3.359 656 1250 626
H31 2.366 0.720 2.532 -329 -390 41